**Reaction enthalpies from bond strengths, calculated (gas phase, 298.15 K, bond dissociation enthalpies in kcal/mol, ±0.6 kcal/mol)**

CC(C)(C)C(C(N)=O)c1ccccc1 + Cl -> NCl + CC(C)(C)C(C=O)c1ccccc1: ΔH 51.5 kcal/mol
  broken: N-C in CC(C)(C)C(C(N)=O)c1ccccc1 98.1, Cl-H in Cl 103.0
  formed: N-Cl in NCl 61.3, C-H in CC(C)(C)C(C=O)c1ccccc1 88.3

CC(C)(C)C(C=O)c1ccccc1 + Br -> CC(C)(C)Br + O=CCc1ccccc1: ΔH 0.8 kcal/mol
  broken: C-C in CC(C)(C)C(C=O)c1ccccc1 67.3, Br-H in Br 87.2
  formed: C-Br in CC(C)(C)Br 71.1, C-H in O=CCc1ccccc1 82.6

CC(C)C(CF)c1ccccc1 + F -> CC(C)C(c1ccccc1)C(F)F + [H][H]: ΔH 11.4 kcal/mol
  broken: C-H in CC(C)C(CF)c1ccccc1 99.2, F-H in F 136.3
  formed: C-F in CC(C)C(c1ccccc1)C(F)F 120.0, H-H in [H][H] 104.1

CC(C)C(c1ccccc1)C1CCC1 + CCl -> C + CC(C)C(c1cccc(Cl)c1)C1CCC1: ΔH -5.8 kcal/mol
  broken: H-C in CC(C)C(c1ccccc1)C1CCC1 112.3, C-Cl in CCl 83.6
  formed: H-C in C 104.7, C-Cl in CC(C)C(c1cccc(Cl)c1)C1CCC1 97.0

CC(CC(=O)O)c1ccccc1 + CCl -> C + O=C(O)CC(CCl)c1ccccc1: ΔH -4.7 kcal/mol
  broken: H-C in CC(CC(=O)O)c1ccccc1 101.6, C-Cl in CCl 83.6
  formed: H-C in C 104.7, C-Cl in O=C(O)CC(CCl)c1ccccc1 85.2

CC(CCO)c1ccccc1 + OO -> OCCC(CO)c1ccccc1 + O: ΔH -61.6 kcal/mol
  broken: C-H in CC(CCO)c1ccccc1 101.4, O-O in OO 50.1
  formed: C-O in OCCC(CO)c1ccccc1 94.5, H-O in O 118.6

CC(N)c1ccccc1 + Br -> CBr + NCc1ccccc1: ΔH 8.4 kcal/mol
  broken: C-C in CC(N)c1ccccc1 71.6, Br-H in Br 87.2
  formed: C-Br in CBr 70.2, C-H in NCc1ccccc1 80.2